Conformers of C#C[C@H]1[C@H](NN)[C@@](F)(N(C)C)N[C@@]1(O[C@@H](F)c1nnn[nH]1)C(N)=O, calculated (gas phase, atoms numbered as in the SMILES, hydrogens last, ±0.1 kcal/mol)

{"conformer": "1", "shape": "C3-C4-N5-N6 75°; C4-N5-N6-H29 -83°; C4-C7-N9-C10 171°; N12-C13-O14-C15 -162°; C13-O14-C15-F16 104°; hydrogen bond N21-H···O24 2.02 Å", "energy_above_the_lowest_kcal_per_mol": 0.00}
{"conformer": "2", "shape": "C3-C4-N5-N6 73°; C4-N5-N6-H29 158°; C4-C7-N9-C10 58°; N12-C13-O14-C15 -162°; C13-O14-C15-F16 104°; hydrogen bond N21-H···O24 2.02 Å", "energy_above_the_lowest_kcal_per_mol": 0.58}
{"conformer": "3", "shape": "C3-C4-N5-N6 70°; C4-N5-N6-H29 -32°; C4-C7-N9-C10 54°; N12-C13-O14-C15 -166°; C13-O14-C15-F16 97°; hydrogen bond N23-H···N18 2.17 Å", "energy_above_the_lowest_kcal_per_mol": 0.85}
{"conformer": "4", "shape": "C3-C4-N5-N6 74°; C4-N5-N6-H29 157°; C4-C7-N9-C10 170°; N12-C13-O14-C15 -38°; C13-O14-C15-F16 113°", "energy_above_the_lowest_kcal_per_mol": 1.37}
{"conformer": "5", "shape": "C3-C4-N5-N6 -41°; C4-N5-N6-H29 43°; C4-C7-N9-C10 47°; N12-C13-O14-C15 28°; C13-O14-C15-F16 57°", "energy_above_the_lowest_kcal_per_mol": 2.93}